Calculated molecules in contact (isolated molecules, best geometry found, against the relaxed molecules far apart, ±0.4 kJ/mol):

pair: energy gained on contact (kJ/mol); closest contact
[O-][N+]#CO with OC=O: 40; H···O 1.75 Å

10
[O-][N+]#CO and OC=O, energy gained on contact 40 kJ/mol
O 0.051 -2.124 -3.295
N -0.290 -1.188 -2.599
C -0.478 -0.387 -1.753
O -1.113 0.729 -1.457
H -0.875 0.960 -0.538
O 0.985 0.271 2.778
C 0.491 0.240 1.550
O -0.256 1.074 1.099
H 0.638 1.061 3.215
H 0.847 -0.634 1.001